## Conformers, calculated (isolated molecules, atoms numbered as in the SMILES, hydrogens last, machine-learned potential, ±0.4 kJ/mol)

### CC1(C)[C@H](CO)CN(/C=N/O)[C@H]1Cc1conn1

conformer: shape | energy above the lowest (kJ/mol)
1: C2-C4-C5-O6 62°; C4-C5-O6-H28 62°; C7-N8-C9-N10 179°; C9-N10-O11-H32 -176°; N8-C12-C13-C14 48° | 0.0
2: C2-C4-C5-O6 61°; C4-C5-O6-H28 172°; C7-N8-C9-N10 0°; C9-N10-O11-H32 177°; N8-C12-C13-C14 50° | 0.3
3: C2-C4-C5-O6 -176°; C4-C5-O6-H28 -178°; C7-N8-C9-N10 -156°; C9-N10-O11-H32 179°; N8-C12-C13-C14 -168° | 1.3
4: C2-C4-C5-O6 -75°; C4-C5-O6-H28 -177°; C7-N8-C9-N10 -177°; C9-N10-O11-H32 -176°; N8-C12-C13-C14 48° | 3.3
5: C2-C4-C5-O6 172°; C4-C5-O6-H28 69°; C7-N8-C9-N10 0°; C9-N10-O11-H32 176°; N8-C12-C13-C14 50° | 3.6

### CC1(C)[C@H](CO)CN(/C=N\O)[C@H]1Cc1conn1

1: C2-C4-C5-O6 178°; C4-C5-O6-H28 -65°; C7-N8-C9-N10 -175°; C9-N10-O11-H32 177°; N8-C12-C13-C14 48° | 0.0
2: C2-C4-C5-O6 177°; C4-C5-O6-H28 180°; C7-N8-C9-N10 -174°; C9-N10-O11-H32 177°; N8-C12-C13-C14 50° | 1.0
3: C2-C4-C5-O6 64°; C4-C5-O6-H28 175°; C7-N8-C9-N10 37°; C9-N10-O11-H32 179°; N8-C12-C13-C14 -61° | 1.6
4: C2-C4-C5-O6 -75°; C4-C5-O6-H28 -177°; C7-N8-C9-N10 -175°; C9-N10-O11-H32 177°; N8-C12-C13-C14 48° | 6.0
5: C2-C4-C5-O6 -176°; C4-C5-O6-H28 -67°; C7-N8-C9-N10 44°; C9-N10-O11-H32 -179°; N8-C12-C13-C14 46° | 8.8

### CC1(C)[C@H](CO)CN(/C=N\O)[C@@H]1Cc1conn1

1: C2-C4-C5-O6 173°; C4-C5-O6-H28 176°; C7-N8-C9-N10 -46°; C9-N10-O11-H32 180°; N8-C12-C13-C14 -46° | 0.0
2: C2-C4-C5-O6 62°; C4-C5-O6-H28 174°; C7-N8-C9-N10 -48°; C9-N10-O11-H32 -177°; N8-C12-C13-C14 70° | 2.3
3: C2-C4-C5-O6 -57°; C4-C5-O6-H28 -45°; C7-N8-C9-N10 -49°; C9-N10-O11-H32 -178°; N8-C12-C13-C14 163° | 4.0
4: C2-C4-C5-O6 173°; C4-C5-O6-H28 176°; C7-N8-C9-N10 -45°; C9-N10-O11-H32 -179°; N8-C12-C13-C14 176° | 4.8

### Sc1cccc(CN[C@]23CCCCOC[C@H]2CCCOCC3)c1

1: H24-S1-C2-C3 -4°; C5-C6-C7-N8 -63°; C6-C7-N8-C9 172°; C7-N8-C9-C10 -71° | 0.0
2: H24-S1-C2-C3 -176°; C5-C6-C7-N8 -43°; C6-C7-N8-C9 -92°; C7-N8-C9-C10 -47°; hydrogen bond N8-H···O14 2.00 Å | 5.5
3: H24-S1-C2-C3 177°; C5-C6-C7-N8 52°; C6-C7-N8-C9 105°; C7-N8-C9-C10 -60° | 7.4
4: H24-S1-C2-C3 180°; C5-C6-C7-N8 142°; C6-C7-N8-C9 -173°; C7-N8-C9-C10 -170° | 10.5
5: H24-S1-C2-C3 -179°; C5-C6-C7-N8 56°; C6-C7-N8-C9 -179°; C7-N8-C9-C10 -51° | 12.3